**Torsional profiles (calculated, gas phase, the rest relaxed at each angle, atoms numbered as in the SMILES, hydrogens last, ±0.004 eV)**

CC(C=O)C=O:

C1-C2-C3-O4 angle (degrees): torsional energy (eV)
-150: 0.005
-120: 0.015
-90: 0.043
-60: 0.094
-30: 0.049
0: 0.016
30: 0.049
60: 0.094
90: 0.043
120: 0.015
150: 0.005
180: 0.003

FCCO[SiH3]:

F1-C2-C3-O4 angle (degrees): torsional energy (eV)
-150: 0.064
-120: 0.123
-90: 0.037
-60: 0.012
-30: 0.186
0: 0.331
30: 0.186
60: 0.012
90: 0.037
120: 0.123
150: 0.064
180: 0.005

O=C/C=C/c1ccco1:

O1-C2-C3-C4 angle (degrees): torsional energy (eV)
-150: 0.071
-120: 0.261
-90: 0.389
-60: 0.257
-30: 0.111
0: 0.062
30: 0.111
60: 0.257
90: 0.389
120: 0.261
150: 0.071
180: 0.000

N=Cc1ccccc1:

N1-C2-C3-C4 angle (degrees): torsional energy (eV)
-150: 0.017
-120: 0.102
-90: 0.175
-60: 0.106
-30: 0.018
0: 0.000
30: 0.018
60: 0.106
90: 0.175
120: 0.102
150: 0.017
180: 0.000

O[C@@H]1C=CCCC1:

H8-O1-C2-C3 angle (degrees): torsional energy (eV)
-150: 0.046
-120: 0.071
-90: 0.053
-60: 0.035
-30: 0.052
0: 0.062
30: 0.026
60: 0.000
90: 0.031
120: 0.070
150: 0.053
180: 0.027

C=CCC(=O)Cl:

C2-C3-C4-O5 angle (degrees): torsional energy (eV)
-150: 0.047
-120: 0.012
-90: 0.028
-60: 0.048
-30: 0.022
0: 0.000
30: 0.022
60: 0.048
90: 0.028
120: 0.012
150: 0.047
180: 0.082